Vibrations (calculated, gas phase, harmonic):

O=C(N[C@@]12CCC[C@@H]1CCNC2)c1cn(COc2nnno2)nn1, C13H18N8O3:

Vibrational wavenumbers, cm⁻¹: 14, 22, 24, 37, 44, 62, 70, 91, 123, 134, 176, 201, 205, 208, 266, 275, 304, 307, 340, 351, 394, 412, 438, 475, 496, 500, 521, 592, 609, 610, 631, 653, 665, 678, 705, 708, 731, 765, 779, 781, 784, 806, 853, 856, 877, 887, 917, 933, 948, 965, 989, 1002, 1007, 1014, 1040, 1045, 1051, 1061, 1064, 1073, 1096, 1114, 1141, 1154, 1165, 1175, 1186, 1202, 1237, 1245, 1250, 1264, 1280, 1289, 1292, 1315, 1330, 1332, 1336, 1342, 1358, 1375, 1385, 1389, 1397, 1399, 1430, 1437, 1459, 1481, 1484, 1490, 1495, 1497, 1498, 1505, 1517, 1527, 1552, 1615, 1625, 1728, 2954, 2972, 3035, 3053, 3057, 3062, 3069, 3075, 3081, 3090, 3094, 3112, 3118, 3139, 3202, 3299, 3544, 3558
Zero-point energy: 212.3 kcal/mol
Entropy at 298.15 K (vibrations below 60 cm^-1 counted as 60): 624.3 J/(mol K)
Rotational constants (GHz): 0.581, 0.100, 0.091

O=C(N[C@@]12CCC[C@H]1CCNC2)c1cn(COc2nnno2)nn1, C13H18N8O3:

Vibrational wavenumbers, cm⁻¹: 14, 21, 38, 49, 60, 78, 80, 106, 131, 152, 177, 195, 207, 226, 244, 276, 310, 322, 351, 355, 380, 409, 444, 470, 492, 509, 540, 546, 556, 628, 636, 669, 673, 678, 704, 726, 744, 765, 773, 784, 788, 800, 857, 863, 874, 880, 906, 916, 952, 982, 987, 995, 1004, 1018, 1024, 1039, 1049, 1051, 1063, 1080, 1114, 1122, 1139, 1143, 1150, 1163, 1171, 1215, 1230, 1244, 1253, 1261, 1269, 1282, 1292, 1315, 1323, 1335, 1338, 1345, 1355, 1371, 1372, 1388, 1395, 1408, 1414, 1437, 1461, 1483, 1486, 1490, 1493, 1495, 1499, 1504, 1506, 1522, 1549, 1617, 1626, 1737, 3000, 3018, 3023, 3032, 3045, 3052, 3069, 3070, 3094, 3094, 3115, 3118, 3120, 3138, 3205, 3300, 3519, 3600
Zero-point energy: 212.4 kcal/mol
Entropy at 298.15 K (vibrations below 60 cm^-1 counted as 60): 618.1 J/(mol K)
Rotational constants (GHz): 0.536, 0.105, 0.100

O=C(N[C@@]12CCC[C@@H]1CCNC2)c1nc(C(F)F)n[nH]1, C12H17F2N5O:

Vibrational wavenumbers, cm⁻¹: 23, 31, 46, 56, 73, 100, 110, 125, 180, 192, 221, 224, 242, 289, 318, 360, 378, 403, 410, 448, 464, 497, 514, 561, 598, 606, 613, 637, 690, 693, 761, 779, 783, 806, 821, 832, 848, 870, 889, 905, 932, 944, 989, 1017, 1023, 1030, 1057, 1063, 1073, 1086, 1113, 1130, 1140, 1161, 1169, 1180, 1183, 1199, 1236, 1244, 1253, 1265, 1272, 1301, 1312, 1321, 1333, 1342, 1355, 1357, 1373, 1381, 1384, 1398, 1404, 1428, 1483, 1487, 1495, 1497, 1504, 1509, 1515, 1525, 1540, 1563, 1608, 1740, 2933, 2936, 3021, 3041, 3052, 3068, 3084, 3088, 3091, 3092, 3108, 3111, 3125, 3138, 3553, 3581, 3654
Zero-point energy: 191.5 kcal/mol
Entropy at 298.15 K (vibrations below 60 cm^-1 counted as 60): 565.8 J/(mol K)
Rotational constants (GHz): 0.672, 0.162, 0.151

O=C(N[C@@]12CCC[C@@H]1CCS2)[C@@]12CCO[C@H]1CC[C@@H](B(O)O)CC2, C17H28BNO4S:

Vibrational wavenumbers, cm⁻¹: 20, 22, 28, 46, 64, 71, 85, 100, 121, 126, 167, 173, 194, 209, 218, 224, 237, 261, 284, 318, 332, 346, 366, 382, 409, 411, 431, 472, 481, 513, 529, 535, 543, 570, 586, 601, 628, 651, 665, 677, 688, 696, 715, 764, 783, 795, 806, 833, 842, 867, 871, 887, 911, 916, 930, 947, 951, 955, 975, 977, 1002, 1018, 1025, 1026, 1036, 1038, 1055, 1070, 1074, 1084, 1092, 1095, 1102, 1117, 1122, 1150, 1164, 1174, 1188, 1194, 1208, 1212, 1229, 1234, 1245, 1259, 1268, 1272, 1282, 1291, 1296, 1303, 1306, 1321, 1329, 1335, 1346, 1351, 1360, 1363, 1370, 1374, 1374, 1388, 1390, 1402, 1407, 1425, 1440, 1477, 1485, 1491, 1494, 1495, 1497, 1500, 1504, 1515, 1516, 1528, 1553, 1733, 2967, 3002, 3011, 3017, 3023, 3029, 3032, 3033, 3038, 3048, 3053, 3054, 3056, 3061, 3064, 3076, 3086, 3087, 3094, 3096, 3104, 3114, 3120, 3121, 3145, 3524, 3854, 3880
Zero-point energy: 283.0 kcal/mol
Entropy at 298.15 K (vibrations below 60 cm^-1 counted as 60): 657.7 J/(mol K)
Rotational constants (GHz): 0.391, 0.142, 0.125

O=C(N[C@@]12CCC[C@@H]1S[C@@H]1COCC[C@@H]1C2)[C@@H]1CCCS1, C16H25NO2S2:

Vibrational wavenumbers, cm⁻¹: 18, 31, 44, 57, 76, 82, 94, 150, 163, 194, 197, 207, 246, 266, 286, 298, 322, 349, 373, 380, 400, 414, 423, 451, 475, 500, 529, 530, 548, 571, 608, 650, 698, 706, 743, 759, 781, 795, 808, 848, 866, 872, 880, 885, 900, 918, 923, 928, 933, 982, 984, 992, 995, 1008, 1038, 1042, 1048, 1050, 1061, 1075, 1083, 1114, 1122, 1137, 1142, 1156, 1174, 1188, 1190, 1215, 1225, 1232, 1237, 1251, 1264, 1272, 1277, 1288, 1296, 1297, 1304, 1310, 1315, 1328, 1336, 1347, 1352, 1359, 1363, 1369, 1373, 1380, 1398, 1409, 1429, 1480, 1485, 1488, 1490, 1492, 1493, 1504, 1506, 1508, 1513, 1545, 1722, 2989, 3001, 3020, 3036, 3037, 3037, 3051, 3054, 3055, 3062, 3063, 3067, 3072, 3084, 3092, 3100, 3103, 3103, 3106, 3110, 3110, 3120, 3126, 3132, 3569
Zero-point energy: 250.9 kcal/mol
Entropy at 298.15 K (vibrations below 60 cm^-1 counted as 60): 598.7 J/(mol K)
Rotational constants (GHz): 0.446, 0.160, 0.141